# Conformers of C/N=C(/CSC)c1ccc(C#N)cc1 (calculated, gas phase, atoms numbered as in the SMILES, hydrogens last, from a machine-learned potential, ±0.1 kcal/mol)

conformer: shape | energy above the lowest (kcal/mol)
1: N2-C3-C4-S5 -104°; C3-C4-S5-C6 70°; N2-C3-C7-C8 -113° | 0.00
2: N2-C3-C4-S5 -113°; C3-C4-S5-C6 -92°; N2-C3-C7-C8 -110° | 1.03
3: N2-C3-C4-S5 -108°; C3-C4-S5-C6 -161°; N2-C3-C7-C8 68° | 2.35